Geometry (computed, isolated molecules, Å, at the energy minimum)

21
C8H10O3
O 1.898 -0.793 0.113
H -0.706 -2.484 0.386
C 0.356 -2.532 0.618
H 0.249 2.919 0.100
C -0.321 1.121 -0.993
C -0.320 -0.615 2.807
H 0.596 1.898 2.230
C 0.915 -1.141 0.729
H -1.643 0.973 -3.256
C 0.337 1.263 1.392
C 0.122 1.852 0.209
C -0.592 1.242 -3.305
H -0.722 0.081 3.531
H -0.401 -1.667 3.035
O -0.187 1.881 -2.089
H -0.416 1.969 -4.088
H 0.476 -3.071 1.558
O -0.775 0.000 -1.014
H 0.890 -3.060 -0.165
H -0.001 0.345 -3.471
C 0.246 -0.180 1.674
SMILES: C=C(/C=C\C(=O)OC)C(C)=O

25
C9H14O2
H 2.803 -0.613 2.231
C 1.220 -0.201 0.872
O -1.681 0.770 -2.855
C -0.428 0.397 -2.535
H -1.144 0.519 -0.473
H -2.959 1.173 -4.357
O 0.430 0.184 -3.356
H -0.284 -2.077 2.277
H -1.272 1.660 -4.685
H 1.710 -0.277 -1.246
C -1.917 0.894 -4.260
H -1.722 -0.050 -4.761
H 1.333 1.129 3.306
H -0.452 0.881 1.566
C -0.275 0.292 -1.072
C -0.819 -1.199 1.913
H -0.193 0.521 3.954
C 0.905 -0.072 -0.548
C 0.123 0.008 1.889
H -1.211 -1.431 0.925
H 1.150 -0.583 3.705
C 2.483 -0.518 1.204
H -1.660 -1.012 2.581
H 3.225 -0.683 0.436
C 0.641 0.289 3.292
SMILES: C=C(/C=C/C(=O)OC)C(C)C

25
C9H14O2
C 0.236 1.031 1.285
C -2.506 0.969 -0.109
C 0.663 2.265 -0.767
H 3.085 -3.003 0.405
H -0.340 0.431 -2.760
H 2.726 -3.943 1.881
H 1.517 -3.804 0.574
H 1.448 2.802 -0.252
H -1.496 1.754 -2.551
H -2.717 2.021 -0.308
O 1.225 -1.325 -0.205
O 1.804 -2.155 1.801
H -0.039 1.808 1.991
C 2.315 -3.299 1.112
C -1.189 0.555 -0.770
H -2.474 0.827 0.971
H -3.332 0.376 -0.501
C -1.272 0.722 -2.279
C -0.042 1.317 -0.145
C 1.271 -1.216 0.996
H -1.017 -0.501 -0.555
H 0.493 2.511 -1.805
H 0.929 -0.162 2.867
H -2.072 0.096 -2.675
C 0.785 -0.076 1.800
SMILES: C=C(/C=C\C(=O)OC)C(C)C